Calculated electron affinities of radicals (gas phase, 298.15 K, ±0.4 kcal/mol)

{"radical": "C=CCC(C)(C)[NH]", "anion": "C=CCC(C)(C)[NH-]", "electron_affinity_kcal_per_mol": 23.4}